Molecules heated until they break, 1.5 ps at each temperature, calculated

SMILES,first breaks at (K),bonds broken,pieces
O=CSSC1CC12CC2C=O,4000,"4 C–C, 4 C–H and C–S","C3H4S2, C2H2, 2 CO (carbon monoxide) and 2 H"
[N-]=[N+]=NC=C[SiH]([SiH3])PSc1ccc(N=[N+]=[N-])cc1,2500,2 N=N,C8H11N2PSSi2 and 2 N2 (nitrogen)
O=C(Cl)c1cc(C(=O)Cl)c2c(C(=O)Cl)c(C(=O)Cl)c(C(=O)Cl)cc2c1,4000,2 C–C and 2 C–Cl,"C13H3Cl3O3, 2 CO (carbon monoxide) and 2 Cl"
FC(F)(F)C(F)(F)NC(F)(F)C(F)(F)F,none up to 4000,none,C4HF10N
O=C(NC(=O)C1CC(C(=O)NC(=O)C(=O)OCl)CC(C(=O)NC(=O)C(=O)OCl)C1)C(=O)OCl,2500,"Cl–O, C–C and C–N","C13H12Cl2N3O9, CO2 (carbon dioxide), CO (carbon monoxide) and Cl"
O=[N+]([O-])C(F)(F)C1CC12CC2C(F)(F)[N+](=O)[O-],3200,4 C–C and 2 C–N,"C6H6F2, 2 NO2 and CF2 (difluorocarbene)"
NC1CC12CC2NO,4000,"3 C–C, N–H and N–O","C4H8NO, CHN and H"
C(NCOOPC12CC3CC(CC(C3)C1)C2)OOPC12CC3CC(CC(C3)C1)C2,1800,C–H and 2 O–O,"C10H17OP, C10H16OP and C2H4NO2"
CC(C)(C)Oc1ccc([Si]2(C3CC3)O[SiH2]O[SiH](SSBr)O2)cc1,4000,"3 C~C, 2 C–C, 2 C–H, C–O, 2 C–Si, Si–H and S–S","C4H8, C4H4O, Si3H2SO3, C3H2, C2H2 and 3 other small pieces"
CC(C)(OB1NBN(OC(C)(C)C(=O)O)B(OC(C)(C)C(=O)O)N1)C(=O)O,2500,C–C and N–O,"C8H17B3N3O6, C3H4O3 and CH3"
C=CBC12C3C4C5C3C1C5(OOC13CC(c5ccc(C67CC8CC(CC(C8)C6)C7)cc5)(C1)C3)C42,1800,5 C–C and O–O,C21H25O and C10H10BO
O=[N+]([O-])NC12c3ccccc3C(N[N+](=O)[O-])(c3ccccc31)c1ccccc12,3200,"C–C, 2 N–N and N–O","C20H14N2O, NO2 and NO"